## Reaction enthalpies from bond strengths (calculated, gas phase, 298.15 K, bond dissociation enthalpies in kJ/mol, machine-learned potential, ±2 kJ/mol)

Nc1ccc(Br)cn1 + bromine, BrBr → NBr + Brc1ccc(Br)nc1
Broken: N-C in Nc1ccc(Br)cn1 442, Br-Br in bromine, BrBr 192
Formed: N-Br in NBr 218, C-Br in Brc1ccc(Br)nc1 325
ΔH = 634 - 543 = 91 kJ/mol

CN1CCC(F)CC1 + hydrogen, [H][H] → CN1CCCCC1 + hydrogen fluoride, F
Broken: C-F in CN1CCC(F)CC1 483, H-H in hydrogen, [H][H] 435
Formed: C-H in CN1CCCCC1 415, F-H in hydrogen fluoride, F 570
ΔH = 918 - 985 = -67 kJ/mol

O=CN1CCCCC1 + methane, C → acetaldehyde, CC=O + piperidine, C1CCNCC1
Broken: C-N in O=CN1CCCCC1 398, C-H in methane, C 438
Formed: C-C in acetaldehyde, CC=O 353, N-H in piperidine, C1CCNCC1 398
ΔH = 836 - 751 = 85 kJ/mol

COCCCOC + bromine, BrBr → COCBr + COCCBr
Broken: C-C in COCCCOC 367, Br-Br in bromine, BrBr 192
Formed: C-Br in COCBr 290, C-Br in COCCBr 298
ΔH = 559 - 588 = -29 kJ/mol

ON=Cc1nnc(O)o1 + hydrogen bromide, Br → ON=CBr + Oc1nnco1
Broken: C-C in ON=Cc1nnc(O)o1 502, Br-H in hydrogen bromide, Br 365
Formed: C-Br in ON=CBr 315, C-H in Oc1nnco1 507
ΔH = 867 - 822 = 45 kJ/mol